Conformers of CN(C)C=C=CC1CCC1 (calculated, gas phase, atoms numbered as in the SMILES, hydrogens last, ±0.1 kcal/mol)

| conformer | shape | relative energy (kcal/mol) |
| --- | --- | --- |
| 1 | C1-N2-C4-C5 7°; C5-C6-C7-C8 -107° | 0.00 |
| 2 | C1-N2-C4-C5 -8°; C5-C6-C7-C8 -1° | 0.05 |
| 3 | C1-N2-C4-C5 -8°; C5-C6-C7-C8 -128° | 0.14 |
| 4 | C1-N2-C4-C5 9°; C5-C6-C7-C8 -112° | 0.64 |